Calculated tautomeric equilibria (gas phase, 298.15 K, ±0.02 eV)

tautomer A                   tautomer B                        ΔH (A to B) (eV)  ΔG (A to B) (eV)  B at equilibrium (%)
CCc1ccccc1OC(C)=O            C=C(O)Oc1ccccc1CC                 1.056             1.079             <1
O=C(O)C1CC(CO)CO1            OCC1COC(=C(O)O)C1                 1.059             1.027             <1
CSCC(=O)CN(C)C               CSCC(O)=CN(C)C                    0.293             0.287             <1
CSCC(=O)CN(C)C               CSC=C(O)CN(C)C                    0.318             0.334             <1
C=CNC(C=C)CC(=O)O            C=CC(C=C(O)O)N=CC                 0.652             0.620             <1
C=CNC(C=C)CC(=O)O            C=CNC(C=C)C=C(O)O                 0.940             0.927             <1
C=CNC(C=C)CC(=O)O            C=CC(CC(=O)O)N=CC                 -0.269            -0.314            >99
CC(=O)OOCc1ccc(Cl)cc1        C=C(O)OOCc1ccc(Cl)cc1             1.048             1.058             <1
OCCc1ccc2cnnc(C(F)(F)F)c2n1  OCC=c1ccc2c(n1)C(C(F)(F)F)=NNC=2  0.781             0.767             <1
OCCc1ccc2cnnc(C(F)(F)F)c2n1  OCC=C1C=Cc2cnnc(C(F)(F)F)c2N1     0.462             0.449             <1